One bond to hydrogen stretched or pressed, calculated positions (Å) and forces (eV/Å, ±0.009). Atoms in the order of the SMILES, hydrogens last

molecule             bond    relaxed length (Å)  length (Å)  force on H, away from its neighbour (eV/Å)  energy above the relaxed shape (eV)
COC([SiH3])(CCCO)OC  O8–H23  0.959               0.843       9.041                                       0.454

COC([SiH3])(CCCO)OC

{"atoms": ["C", "O", "C", "Si", "C", "C", "C", "O", "O", "C", "H", "H", "H", "H", "H", "H", "H", "H", "H", "H", "H", "H", "H", "H", "H", "H"],
 "positions": [[1.873, -1.766, 1.017], [0.633, -1.179, 0.672], [0.727, -0.135, -0.279], [1.975, 1.251, 0.178], [-0.693, 0.394, -0.431], [-1.212, 1.109, 0.81], [-2.675, 1.495, 0.677], [-3.527, 0.371, 0.505], [1.252, -0.612, -1.508], [0.461, -1.591, -2.171], [2.405, -2.119, 0.134], [1.651, -2.605, 1.67], [2.51, -1.059, 1.558], [3.35, 0.845, -0.16], [1.898, 1.56, 1.621], [1.606, 2.455, -0.593], [-0.714, 1.073, -1.286], [-1.355, -0.444, -0.651], [-1.083, 0.466, 1.683], [-0.639, 2.021, 0.999], [-2.989, 2.084, 1.542], [-2.824, 2.108, -0.212], [-3.463, -0.111, 1.194], [-0.408, -1.144, -2.655], [1.1, -2.036, -2.928], [0.13, -2.362, -1.476]],
 "forces": [[0.013, 0.003, 0.032], [-0.02, 0.009, -0.002], [0.005, -0.016, 0.007], [0.016, 0.012, -0.007], [-0.01, 0.031, 0.025], [-0.015, -0.031, -0.013], [-0.051, 0.05, -0.169], [-0.537, 5.22, -7.233], [0.009, -0.008, -0.016], [-0.013, 0.008, -0.007], [0.007, -0.004, -0.014], [-0.002, 0.007, -0.005], [-0.004, -0.012, -0.003], [-0.006, -0.002, -0.001], [-0.003, 0.0, -0.004], [0.0, -0.004, 0.004], [-0.003, -0.012, 0.001], [0.003, -0.007, -0.013], [0.013, -0.003, -0.001], [-0.006, 0.004, 0.009], [-0.014, -0.018, 0.012], [0.019, 0.01, 0.039], [0.59, -5.238, 7.347], [0.007, 0.002, 0.002], [0.008, 0.005, 0.0], [-0.002, -0.008, 0.007]]}